**Vibrations of NC(=O)OCCn1cnc(N)n1, C5H9N5O2, calculated (gas phase, harmonic)**

Harmonic vibrations (cm^-1): 27, 40, 60, 99, 133, 224, 270, 285, 312, 338, 362, 456, 470, 515, 538, 619, 638, 648, 691, 767, 790, 792, 844, 864, 952, 979, 1028, 1046, 1094, 1107, 1139, 1144, 1230, 1246, 1320, 1355, 1371, 1385, 1405, 1432, 1486, 1489, 1500, 1530, 1600, 1624, 1657, 1807, 3076, 3092, 3141, 3163, 3260, 3580, 3628, 3690, 3764
Zero-point energy: 437 kJ/mol
Entropy at 298.15 K (vibrations below 60 cm^-1 counted as 60): 446.4 J/(mol K)
Rotational constants (GHz): 2.124, 0.508, 0.474